Conformers of FC(F)(F)C/C=N\CCc1ccccc1, computed (isolated molecules, atoms numbered as in the SMILES, hydrogens last, from a machine-learned potential, ±0.4 kJ/mol)

| conformer | shape | relative energy (kJ/mol) |
| --- | --- | --- |
| 1 | F1-C2-C5-C6 -179°; C2-C5-C6-N7 174°; C6-N7-C8-C9 -104°; N7-C8-C9-C10 70°; C8-C9-C10-C11 -89° | 0.00 |
| 2 | F1-C2-C5-C6 -56°; C2-C5-C6-N7 -114°; C6-N7-C8-C9 -100°; N7-C8-C9-C10 70°; C8-C9-C10-C11 -91° | 1.69 |
| 3 | F1-C2-C5-C6 -180°; C2-C5-C6-N7 158°; C6-N7-C8-C9 -99°; N7-C8-C9-C10 -178°; C8-C9-C10-C11 -106° | 10.87 |
| 4 | F1-C2-C5-C6 -60°; C2-C5-C6-N7 127°; C6-N7-C8-C9 -92°; N7-C8-C9-C10 -176°; C8-C9-C10-C11 -89° | 10.90 |
| 5 | F1-C2-C5-C6 -57°; C2-C5-C6-N7 -122°; C6-N7-C8-C9 177°; N7-C8-C9-C10 179°; C8-C9-C10-C11 -90° | 11.85 |